## Computed geometry (gas phase, Å, at the energy minimum)

16
C5H6O5
C -0.523 -0.548 2.868
C 0.626 0.753 -2.598
H -1.112 -1.166 -1.416
H 0.552 -1.410 -0.870
H 0.719 2.553 -2.146
O -0.153 1.611 -0.531
O 1.267 -0.457 1.254
H -1.228 0.279 2.915
H 0.252 -0.421 3.614
C 0.023 0.620 -1.196
C 0.100 -0.585 1.510
C -0.330 -0.779 -0.766
O 0.951 2.002 -2.911
O -0.839 -0.794 0.552
O 0.769 -0.190 -3.325
H -1.074 -1.468 3.046

Structure: CC(=O)OCC(=O)C(=O)O

17
C4H8F3NS
C -0.687 -0.623 1.502
H -0.239 -1.410 -1.083
N -0.844 1.141 -1.123
C 0.110 1.212 -0.019
H 1.316 0.057 -2.347
H -0.912 2.043 -1.574
H -1.769 0.911 -0.787
H 1.299 -0.078 1.195
F -0.413 -1.813 2.051
S 2.012 -0.829 -1.625
F -0.869 0.238 2.511
H -0.194 1.880 0.792
H 0.945 -2.174 -0.024
F -1.873 -0.745 0.879
H 1.047 1.597 -0.418
C 0.412 -0.169 0.566
C 0.658 -1.238 -0.497

Structure: NC[C@H](CS)C(F)(F)F

30
C8H18N2O2
H 0.809 -4.540 0.020
H -3.889 1.975 1.179
H 1.038 2.274 1.898
N -3.572 2.599 0.449
H 1.161 -2.234 -2.239
H -1.583 1.075 1.524
H 1.252 -0.523 1.788
H 2.130 -0.072 -0.585
C 0.060 1.414 0.191
C 1.278 -0.369 -1.192
C -0.031 0.073 -0.537
H -1.164 2.765 1.324
H 1.399 0.087 -2.173
H -0.812 0.102 -1.298
H -2.084 2.722 -0.994
C -2.407 2.019 -0.223
H -4.341 2.698 -0.199
H 0.378 2.192 -0.516
C -1.287 1.824 0.784
C 1.627 -4.084 -0.534
H -0.326 -0.683 0.192
N 1.358 -1.810 -1.353
O 0.914 0.285 2.199
H 2.557 -4.485 -0.142
H 1.535 -4.340 -1.587
O 1.798 -2.133 0.833
C 1.603 -2.599 -0.284
H 2.122 1.335 0.889
C 1.111 1.361 1.307
H -2.635 1.073 -0.724

Structure: CC(=O)NCC[C@H](CO)CCN